Isomers, computed (gas phase, 298.15 K):

C7H11NO4 (±2 kJ/mol):

| isomer | ΔH relative to the lowest isomer listed (kJ/mol) |
| --- | --- |
| O=C(C[N+](=O)[O-])[C@H](O)C1CCC1 | 398 |
| CC(=O)O[C@H](C[N+](=O)[O-])C1CC1 | 335 |
| CC(=O)O[C@H](CC1CC1)[N+](=O)[O-] | 334 |
| COC(=O)/C(CCC(C)=O)=N/O | 178 |
| CC(=O)CC/C(=N/O)OC(C)=O | 150 |
| COC[C@](O)(C#N)CC(=O)OC | 109 |
| COC[C@](O)(C#N)COC(C)=O | 103 |
| COC(=O)[C@](O)(C#N)CCCO | 87 |
| CC(=O)O[C@H](CC(N)=O)[C@@H]1CO1 | 61 |
| CC(=O)OC[C@](O)(C#N)CCO | 55 |
| N#C[C@](O)(CCO)CCC(=O)O | 13 |
| N#CC[C@H](O)[C@@H](O)CCC(=O)O | 0 |

C5H8ClN (±0.7 kJ/mol):

| isomer | ΔH relative to the lowest isomer listed (kJ/mol) |
| --- | --- |
| C=C/C(CCl)=N/C | 1 |
| C=C/C(CCl)=N\C | 0 |

C14H20N2O3S (±1.3 kJ/mol):

| isomer | ΔH relative to the lowest isomer listed (kJ/mol) |
| --- | --- |
| COC(=O)[C@H]1Cc2conc2[C@H]2CC[C@](C)(SC)N[C@H]12 | 12 |
| COC(=O)[C@H]1Cc2conc2[C@@H]2CC[C@](C)(SC)N[C@H]21 | 12 |
| COC(=O)[C@H]1Cc2conc2[C@H]2CC[C@@](C)(SC)N[C@@H]12 | 10 |
| COC(=O)[C@H]1Cc2conc2[C@H]2CC[C@@](C)(SC)N[C@H]12 | 0 |

C12H23NS (±1 kJ/mol):

| isomer | ΔH relative to the lowest isomer listed (kJ/mol) |
| --- | --- |
| C1CC[C@H](CC[C@H]2CCCNC2)SC1 | 0 |
| C1CC[C@H](CC[C@@H]2CCCNC2)SC1 | 0 |

C11H12N2 (±2 kJ/mol):

| isomer | ΔH relative to the lowest isomer listed (kJ/mol) |
| --- | --- |
| N#CC/N=C/CCc1ccccc1 | 119 |
| C/N=C(/CC#N)Cc1ccccc1 | 104 |
| N#CCC/C=C/c1ccc(N)cc1 | 79 |
| CN(C)c1cncc2ccccc12 | 68 |
| Cc1cc(Cc2ccccc2)[nH]n1 | 57 |
| CN(C)c1ccc2ccccc2n1 | 26 |
| Cc1nc(Cc2ccccc2)c[nH]1 | 5 |
| Cc1ccc2ccc(CN)nc2c1 | 0 |

C15H22ClFN2O2S2 (±1.4 kJ/mol):

| isomer | ΔH relative to the lowest isomer listed (kJ/mol) |
| --- | --- |
| OCc1cncc(CC[C@H]2SCNC[C@H](O)[C@@H](SCCl)[C@@H]2F)c1 | 10 |
| OCc1cncc(CC[C@H]2SCNC[C@H](O)[C@@H](SCCl)[C@H]2F)c1 | 9 |
| OCc1cncc(CC[C@H]2SCNC[C@H](O)[C@H](SCCl)[C@H]2F)c1 | 3 |
| OCc1cncc(CC[C@H]2SCNC[C@@H](O)[C@H](SCCl)[C@H]2F)c1 | 0 |

C7H7FO2 (±1.9 kJ/mol):

| isomer | ΔH relative to the lowest isomer listed (kJ/mol) |
| --- | --- |
| C#CCC(=O)/C=C/[C@H](O)F | 203 |
| C#CCCC(=O)C(=O)CF | 200 |
| CC#CC(=O)/C=C/[C@H](O)F | 187 |
| C#CCC(=O)CC(=O)CF | 181 |
| FCc1ccc([C@H]2CO2)o1 | 169 |
| CC#C/C(O)=C/C(=O)CF | 155 |
| CC#C[C@H]1COC(=O)[C@@H]1F | 129 |
| C#CC[C@H]1C(=O)OC[C@H]1F | 119 |
| O=C[C@H](F)Cc1ccco1 | 75 |
| O=CC[C@H](F)c1ccco1 | 72 |
| CC(=O)Cc1ccc(F)o1 | 51 |
| Oc1cccc(OCF)c1 | 0 |

C7H12ClN (±0.8 kJ/mol):

| isomer | ΔH relative to the lowest isomer listed (kJ/mol) |
| --- | --- |
| ClC/C=N\CC1CCC1 | 19 |
| ClC/C=N/CC1CCC1 | 0 |